# Bond dissociation enthalpy by substituent (calculated, isolated molecules, 298.15 K, from a machine-learned potential, ±0.5 kcal/mol)

{"substituent": "H", "molecule": "CCC(C)C(=O)N=[N+]=[N-]", "product": "[CH2]C + C[CH]C(=O)N=[N+]=[N-]", "bond_dissociation_enthalpy_kcal_per_mol": 80.4}
{"substituent": "tert-butyl", "molecule": "CC(CCC(C)(C)C)C(=O)N=[N+]=[N-]", "product": "C[CH]C(=O)N=[N+]=[N-] + [CH2]CC(C)(C)C", "bond_dissociation_enthalpy_kcal_per_mol": 80.4}
{"substituent": "aminomethyl", "molecule": "CC(CCCN)C(=O)N=[N+]=[N-]", "product": "C[CH]C(=O)N=[N+]=[N-] + [CH2]CCN", "bond_dissociation_enthalpy_kcal_per_mol": 80.6}
{"substituent": "cyclopropyl", "molecule": "CC(CCC1CC1)C(=O)N=[N+]=[N-]", "product": "C[CH]C(=O)N=[N+]=[N-] + [CH2]CC1CC1", "bond_dissociation_enthalpy_kcal_per_mol": 81.1}
{"substituent": "hydroxymethyl", "molecule": "CC(CCCO)C(=O)N=[N+]=[N-]", "product": "C[CH]C(=O)N=[N+]=[N-] + [CH2]CCO", "bond_dissociation_enthalpy_kcal_per_mol": 81.2}
{"substituent": "trifluoromethyl", "molecule": "CC(CCC(F)(F)F)C(=O)N=[N+]=[N-]", "product": "C[CH]C(=O)N=[N+]=[N-] + [CH2]CC(F)(F)F", "bond_dissociation_enthalpy_kcal_per_mol": 81.4}
{"substituent": "vinyl", "molecule": "C=CCCC(C)C(=O)N=[N+]=[N-]", "product": "[CH2]CC=C + C[CH]C(=O)N=[N+]=[N-]", "bond_dissociation_enthalpy_kcal_per_mol": 81.4}
{"substituent": "carbamoyl", "molecule": "CC(CCC(N)=O)C(=O)N=[N+]=[N-]", "product": "C[CH]C(=O)N=[N+]=[N-] + [CH2]CC(N)=O", "bond_dissociation_enthalpy_kcal_per_mol": 82.6}